**Calculated bond lengths and angles (gas phase, atoms numbered as in the SMILES, hydrogens last)**

**C(=C\[C@H]1C[C@H]2CCCC[C@H]2S1)/c1nnns1**

bond	length (Å)
C1=C2	1.338
C2-C3	1.486
C3-C4	1.530
C4-C5	1.524
C5-C6	1.529
C6-C7	1.525
C7-C8	1.524
C8-C9	1.525
C9-C10	1.527
C10-S11	1.825
C1-C12	1.452
C12:N13	1.316
N13:N14	1.353
N14:N15	1.276
N15:S16	1.683
S11-C3	1.840
S16:C12	1.704
C10-C5	1.533

angle	value (degrees)
C2-C1-C12	124.1
C1-C2-C3	123.7
C2-C3-C4	113.7
C2-C3-S11	109.9
C4-C3-S11	105.5
C3-C4-C5	106.6
C4-C5-C6	115.2
C4-C5-C10	105.4
C6-C5-C10	112.7
C5-C6-C7	113.3
C6-C7-C8	110.4
C7-C8-C9	110.1
C8-C9-C10	111.2
C9-C10-S11	112.0

**NC[C@H](Cl)CCl**

bond	length (Å)
N1-C2	1.455
C2-C3	1.517
C3-Cl4	1.800
C3-C5	1.514
C5-Cl6	1.787

angle	value (degrees)
N1-C2-C3	110.7
C2-C3-Cl4	109.2
C2-C3-C5	114.1
Cl4-C3-C5	106.7
C3-C5-Cl6	109.5

**NCc1cc2cccc(C3CC3)c2[nH]1**

bond	length (Å)
N1-C2	1.465
C2-C3	1.491
C3:C4	1.369
C4:C5	1.435
C5:C6	1.401
C6:C7	1.383
C7:C8	1.407
C8:C9	1.386
C9-C10	1.487
C10-C11	1.510
C11-C12	1.504
C9:C13	1.399
C13:N14	1.373
N14:C3	1.376
C13:C5	1.411
C12-C10	1.499

angle	value (degrees)
N1-C2-C3	109.8
C2-C3-C4	131.2
C2-C3-N14	119.4
C4-C3-N14	109.4
C3-C4-C5	107.1
C4-C5-C6	134.6
C4-C5-C13	106.7
C6-C5-C13	118.8
C5-C6-C7	118.6
C6-C7-C8	121.3
C7-C8-C9	121.8
C8-C9-C10	123.6
C8-C9-C13	116.2
C10-C9-C13	120.2

**NCC(=O)/C=C(/O)c1ccc(Cl)cc1**

bond	length (Å)
N1-C2	1.445
C2-C3	1.525
C3=O4	1.218
C3-C5	1.468
C5=C6	1.347
C6-O7	1.360
C6-C8	1.476
C8:C9	1.396
C9:C10	1.389
C10:C11	1.387
C11-Cl12	1.728
C11:C13	1.390
C13:C14	1.386
C14:C8	1.394

angle	value (degrees)
N1-C2-C3	115.7
C2-C3-O4	120.6
C2-C3-C5	114.1
O4-C3-C5	125.3
C3-C5-C6	126.6
C5-C6-O7	117.0
C5-C6-C8	128.1
O7-C6-C8	114.8
C6-C8-C9	119.1
C6-C8-C14	121.5
C9-C8-C14	119.3
C8-C9-C10	120.7
C9-C10-C11	118.9
C10-C11-Cl12	119.4

**NCC(=O)/C=C(\O)c1ccc(Cl)cc1**

bond	length (Å)
N1-C2	1.445
C2-C3	1.519
C3=O4	1.238
C3-C5	1.442
C5=C6	1.365
C6-O7	1.327
C6-C8	1.473
C8:C9	1.397
C9:C10	1.386
C10:C11	1.390
C11-Cl12	1.728
C11:C13	1.388
C13:C14	1.388
C14:C8	1.396

angle	value (degrees)
N1-C2-C3	116.1
C2-C3-O4	119.9
C2-C3-C5	117.6
O4-C3-C5	122.5
C3-C5-C6	120.6
C5-C6-O7	121.5
C5-C6-C8	124.5
O7-C6-C8	114.0
C6-C8-C9	121.7
C6-C8-C14	119.3
C9-C8-C14	119.1
C8-C9-C10	120.7
C9-C10-C11	119.2
C10-C11-Cl12	119.4

**NCc1nc2cncc(Cl)c2cc1C(F)F**

bond	length (Å)
N1-C2	1.466
C2-C3	1.507
C3:N4	1.312
N4:C5	1.362
C5:C6	1.416
C6:N7	1.312
N7:C8	1.356
C8:C9	1.371
C9-Cl10	1.726
C9:C11	1.413
C11:C12	1.414
C12:C13	1.366
C13-C14	1.504
C14-F15	1.365
C14-F16	1.355
C13:C3	1.432
C11:C5	1.408

angle	value (degrees)
N1-C2-C3	109.4
C2-C3-N4	116.2
C2-C3-C13	121.4
N4-C3-C13	122.4
C3-N4-C5	118.5
N4-C5-C6	118.4
N4-C5-C11	122.9
C6-C5-C11	118.7
C5-C6-N7	123.5
C6-N7-C8	118.1
N7-C8-C9	123.1
C8-C9-Cl10	119.7
C8-C9-C11	120.0
Cl10-C9-C11	120.3